Conformers, calculated (gas phase, atoms numbered as in the SMILES, hydrogens last, machine-learned potential, ±0.4 kJ/mol)

**N#C/C=C/CC=O**

conformer: shape, relative energy (kJ/mol)
1: C3-C4-C5-C6 129°; C4-C5-C6-O7 3°, 0.0
2: C3-C4-C5-C6 107°; C4-C5-C6-O7 114°, 2.7
3: C3-C4-C5-C6 119°; C4-C5-C6-O7 -130°, 3.0
4: C3-C4-C5-C6 4°; C4-C5-C6-O7 -3°, 3.5

**Fc1cncc(S)c1**

1: C5-C6-S7-H11 1°, 0.0
2: C5-C6-S7-H11 -171°, 1.8

**COC(=O)c1ccnnc1/N=C\c1ccc2ncccc2n1**

1: C1-O2-C3-O4 1°; O2-C3-C5-C6 22°; N9-C10-N11-C12 91°; N11-C12-C13-C14 -178°, 0.0
2: C1-O2-C3-O4 2°; O2-C3-C5-C6 -162°; N9-C10-N11-C12 71°; N11-C12-C13-C14 -160°, 0.1
3: C1-O2-C3-O4 1°; O2-C3-C5-C6 22°; N9-C10-N11-C12 94°; N11-C12-C13-C14 179°, 0.1

**COC(=O)CCc1ccccc1**

1: C1-O2-C3-O4 -1°; O2-C3-C5-C6 146°; C3-C5-C6-C7 -69°; C5-C6-C7-C8 95°, 0.0
2: C1-O2-C3-O4 0°; O2-C3-C5-C6 -140°; C3-C5-C6-C7 67°; C5-C6-C7-C8 -93°, 0.1
3: C1-O2-C3-O4 0°; O2-C3-C5-C6 -179°; C3-C5-C6-C7 -180°; C5-C6-C7-C8 89°, 2.0
4: C1-O2-C3-O4 2°; O2-C3-C5-C6 50°; C3-C5-C6-C7 59°; C5-C6-C7-C8 79°, 3.6
5: C1-O2-C3-O4 1°; O2-C3-C5-C6 90°; C3-C5-C6-C7 179°; C5-C6-C7-C8 89°, 4.6

**C=CC[C@@H](C=C)O/C=C\c1ccc(N)cc1**

1: C1-C2-C3-C4 -121°; C2-C3-C4-C5 178°; C3-C4-C5-C6 -117°; C3-C4-O7-C8 169°; C4-O7-C8-C9 -169°, 0.0
2: C1-C2-C3-C4 -120°; C2-C3-C4-C5 178°; C3-C4-C5-C6 -115°; C3-C4-O7-C8 167°; C4-O7-C8-C9 173°, 0.1
3: C1-C2-C3-C4 124°; C2-C3-C4-C5 -180°; C3-C4-C5-C6 -117°; C3-C4-O7-C8 171°; C4-O7-C8-C9 -168°, 1.2
4: C1-C2-C3-C4 116°; C2-C3-C4-C5 172°; C3-C4-C5-C6 114°; C3-C4-O7-C8 158°; C4-O7-C8-C9 163°, 1.2
5: C1-C2-C3-C4 116°; C2-C3-C4-C5 64°; C3-C4-C5-C6 -117°; C3-C4-O7-C8 168°; C4-O7-C8-C9 167°, 1.5

**CO/C(CCC#N)=N\Cc1ccc(OC)cc1**

1: C1-O2-C3-C4 1°; O2-C3-C4-C5 -180°; C3-C4-C5-C6 -180°; C3-N8-C9-C10 83°; N8-C9-C10-C11 -109°, 0.0
2: C1-O2-C3-C4 5°; O2-C3-C4-C5 -179°; C3-C4-C5-C6 -179°; C3-N8-C9-C10 85°; N8-C9-C10-C11 69°, 0.0
3: C1-O2-C3-C4 9°; O2-C3-C4-C5 -174°; C3-C4-C5-C6 68°; C3-N8-C9-C10 77°; N8-C9-C10-C11 38°, 2.6
4: C1-O2-C3-C4 0°; O2-C3-C4-C5 -180°; C3-C4-C5-C6 -180°; C3-N8-C9-C10 179°; N8-C9-C10-C11 81°, 3.1